## Calculated deprotonation enthalpies (gas phase, 298.15 K, machine-learned potential, ±0.02 eV)

### CC(=N)OCC=O

| ion formed | atom | deprotonation enthalpy (eV) |
| --- | --- | --- |
| CC(=N)O[CH-]C=O | C | 15.437 |

### CC(=N)OCCC(C)=O

| ion formed | atom | deprotonation enthalpy (eV) |
| --- | --- | --- |
| CC(=N)OC[CH-]C(C)=O | C | 15.425 |
| [CH2-]C(=O)CCOC(C)=N | C | 15.691 |